Heats of reaction, computed (gas phase, 298.15 K, ±4 kJ/mol)

| reaction | type | ΔH (kJ/mol) | Gibbs energy of reaction (kJ/mol) |
| --- | --- | --- | --- |
| CCc1cccc(S(=O)(=O)NCC(C)C)c1 + chlorine (ClCl) ⇌ CCc1cccc(S(=O)(=O)NCC(C)C)c1Cl + hydrogen chloride (Cl) | chlorination of the aromatic ring | -112.6 | -107.0 |
| CCc1cccc(S(=O)(=O)NCC(C)C)c1 + chlorine (ClCl) ⇌ CCc1cccc(S(=O)(=O)NCC(C)CCl)c1 + hydrogen chloride (Cl) | chlorination of a saturated carbon | -122.1 | -117.4 |
| CCc1cccc(S(=O)(=O)NCC(F)(F)F)c1 + chlorine (ClCl) ⇌ CCc1ccc(Cl)c(S(=O)(=O)NCC(F)(F)F)c1 + hydrogen chloride (Cl) | chlorination of the aromatic ring | -114.3 | -109.5 |
| CCc1cccc(S(=O)(=O)NCC(F)(F)F)c1 + chlorine (ClCl) ⇌ CCc1cccc(S(=O)(=O)NC(Cl)C(F)(F)F)c1 + hydrogen chloride (Cl) | chlorination of a saturated carbon | -113.5 | -108.5 |
| CCc1cccc(S(=O)(=O)NCC2CC2)c1 + nitric acid (O[N+](=O)[O-]) ⇌ CCc1cc([N+](=O)[O-])cc(S(=O)(=O)NCC2CC2)c1 + water (O) | nitration of the aromatic ring with nitric acid | -121.2 | -114.4 |
| CCc1cccc(S(=O)(=O)NCC2CC2)c1 + chlorine (ClCl) ⇌ O=S(=O)(NCC1CC1)c1cccc(CCCl)c1 + hydrogen chloride (Cl) | chlorination of a saturated carbon | -118.0 | -115.2 |
| CCc1cccc(S(=O)(=O)NCC=O)c1 + nitric acid (O[N+](=O)[O-]) ⇌ CCc1cc([N+](=O)[O-])cc(S(=O)(=O)NCC=O)c1 + water (O) | nitration of the aromatic ring with nitric acid | -120.7 | -114.3 |
| CCc1cccc(S(=O)(=O)NCC=O)c1 + hydrogen cyanide (C#N) ⇌ CCc1cccc(S(=O)(=O)NCC(O)C#N)c1 | addition of hydrogen cyanide to the carbonyl group | -57.6 | -10.3 |
| CCc1cccc(S(=O)(=O)NCCl)c1 + nitric acid (O[N+](=O)[O-]) ⇌ CCc1cccc(S(=O)(=O)NCCl)c1[N+](=O)[O-] + water (O) | nitration of the aromatic ring with nitric acid | -103.4 | -93.3 |
| CCc1cccc(S(=O)(=O)NCCl)c1 + chlorine (ClCl) ⇌ CCc1cc(Cl)cc(S(=O)(=O)NCCl)c1 + hydrogen chloride (Cl) | chlorination of the aromatic ring | -118.5 | -115.8 |
| CCc1cccc(S(=O)(=O)NCN(C)C)c1 + chlorine (ClCl) ⇌ CCc1cc(S(=O)(=O)NCN(C)C)ccc1Cl + hydrogen chloride (Cl) | chlorination of the aromatic ring | -121.1 | -117.4 |
| CCc1cccc(S(=O)(=O)NCN(C)C)c1 + methane (C) ⇌ ethane (CC) + Cc1cccc(S(=O)(=O)NCN(C)C)c1 | exchange of groups with methane | 11.7 | 5.5 |